# Bonds broken and formed (computed, gas phase, 298.15 K, bond dissociation enthalpies in kcal/mol, ±0.6 kcal/mol)

O=CCCCC[N+](=O)[O-] + Cl (hydrogen chloride) -> O=CCCCCCl + O=[NH+][O-]: ΔH 10.0 kcal/mol
  broken: C-N in O=CCCCC[N+](=O)[O-] 62.9, Cl-H in Cl (hydrogen chloride) 103.0
  formed: C-Cl in O=CCCCCCl 85.5, N-H in O=[NH+][O-] 70.4

CC(C)(C)CCc1cccc(N)c1 + ClCl (chlorine) -> CC(C)(C)CCCl + Nc1cccc(Cl)c1: ΔH -21.3 kcal/mol
  broken: C-C in CC(C)(C)CCc1cccc(N)c1 102.1, Cl-Cl in ClCl (chlorine) 57.8
  formed: C-Cl in CC(C)(C)CCCl 84.2, C-Cl in Nc1cccc(Cl)c1 97.0